**Bond dissociation enthalpies, calculated (isolated molecules, 298.15 K, ±2 kJ/mol)**

C=CC(CF)CC(C=C)COC

| bond | radicals formed | bond dissociation enthalpy (kJ/mol) |
| --- | --- | --- |
| C-F | [CH2]C(C=C)CC(C=C)COC + [F] | 475 |
| C-H | [CH]=CC(CF)CC(C=C)COC + [H] | 465 |
| C-H | [CH]=CC(COC)CC(C=C)CF + [H] | 464 |
| C-H | C=[C]C(CF)CC(C=C)COC + [H] | 453 |
| C-H | C=[C]C(COC)CC(C=C)CF + [H] | 449 |
| C-C | C=CC(CF)C[CH]COC + [CH]=C | 417 |
| C-H | C=CC([CH]C(C=C)COC)CF + [H] | 417 |
| C-H | C=CC([CH]F)CC(C=C)COC + [H] | 417 |
| C-C | [CH]=C + C=CC(C[CH]CF)COC | 415 |
| C-H | [CH2]OCC(C=C)CC(C=C)CF + [H] | 403 |
| C-H | C=CC([CH]OC)CC(C=C)CF + [H] | 400 |
| C-O | [CH2]C(C=C)CC(C=C)CF + C[O] | 358 |
| C-H | C=C[C](COC)CC(C=C)CF + [H] | 353 |
| C-H | C=C[C](CF)CC(C=C)COC + [H] | 350 |
| C-O | C=CC(C[O])CC(C=C)CF + [CH3] | 349 |
| C-C | C=C[CH]CC(C=C)COC + [CH2]F | 321 |
| C-C | [CH2]C(C=C)CF + C=C[CH]COC | 318 |
| C-C | C=C[CH]CF + [CH2]C(C=C)COC | 316 |
| C-C | C=C[CH]CC(C=C)CF + [CH2]OC | 301 |

C=CC(CF)CC(C=C)[N+](=O)[O-]

| bond | radicals formed | bond dissociation enthalpy (kJ/mol) |
| --- | --- | --- |
| C-F | [CH2]C(C=C)CC(C=C)[N+](=O)[O-] + [F] | 474 |
| C-H | [CH]=CC(CC(C=C)CF)[N+](=O)[O-] + [H] | 468 |
| C-H | [CH]=CC(CF)CC(C=C)[N+](=O)[O-] + [H] | 467 |
| C-H | C=[C]C(CC(C=C)CF)[N+](=O)[O-] + [H] | 464 |
| C-H | C=[C]C(CF)CC(C=C)[N+](=O)[O-] + [H] | 456 |
| C-H | C=CC([CH]C(C=C)[N+](=O)[O-])CF + [H] | 421 |
| C-H | C=CC([CH]F)CC(C=C)[N+](=O)[O-] + [H] | 420 |
| C-C | [CH]=C + C=CC(C[CH]CF)[N+](=O)[O-] | 420 |
| C-C | C=CC(CF)C[CH][N+](=O)[O-] + [CH]=C | 408 |
| C-H | C=C[C](CF)CC(C=C)[N+](=O)[O-] + [H] | 362 |
| C-H | C=C[C](CC(C=C)CF)[N+](=O)[O-] + [H] | 352 |
| C-C | C=C[CH]CC(C=C)[N+](=O)[O-] + [CH2]F | 327 |
| C-C | C=C[CH]CF + [CH2]C(C=C)[N+](=O)[O-] | 325 |
| C-C | [CH2]C(C=C)CF + C=C[CH][N+](=O)[O-] | 320 |
| C-N | C=C[CH]CC(C=C)CF + O=[N+][O-] | 204 |

C=CC(CF)CC(C=C)c1ccc(C)cc1

| bond | radicals formed | bond dissociation enthalpy (kJ/mol) |
| --- | --- | --- |
| C-F | [CH2]C(C=C)CC(C=C)c1ccc(C)cc1 + [F] | 474 |
| C-H | C=CC(CF)CC(C=C)c1c[c]c(C)cc1 + [H] | 470 |
| C-H | C=CC(CF)CC(C=C)c1[c]cc(C)cc1 + [H] | 470 |
| C-H | [CH]=CC(CF)CC(C=C)c1ccc(C)cc1 + [H] | 466 |
| C-H | [CH]=CC(CC(C=C)CF)c1ccc(C)cc1 + [H] | 465 |
| C-H | C=[C]C(CF)CC(C=C)c1ccc(C)cc1 + [H] | 452 |
| C-H | C=[C]C(CC(C=C)CF)c1ccc(C)cc1 + [H] | 450 |
| C-C | C=CC(CF)CC(C=C)c1cc[c]cc1 + [CH3] | 432 |
| C-C | [CH]=C + C=CC(C[CH]CF)c1ccc(C)cc1 | 420 |
| C-H | C=CC([CH]F)CC(C=C)c1ccc(C)cc1 + [H] | 419 |
| C-H | C=CC([CH]C(C=C)c1ccc(C)cc1)CF + [H] | 418 |
| C-H | [CH2]c1ccc(C(C=C)CC(C=C)CF)cc1 + [H] | 374 |
| C-C | C=C[CH]CC(C=C)CF + Cc1cc[c]cc1 | 372 |
| C-C | C=CC(CF)C[CH]c1ccc(C)cc1 + [CH]=C | 368 |
| C-H | C=C[C](CF)CC(C=C)c1ccc(C)cc1 + [H] | 359 |
| C-H | C=C[C](CC(C=C)CF)c1ccc(C)cc1 + [H] | 338 |
| C-C | C=C[CH]CC(C=C)c1ccc(C)cc1 + [CH2]F | 325 |
| C-C | C=C[CH]CF + [CH2]C(C=C)c1ccc(C)cc1 | 321 |
| C-C | [CH2]C(C=C)CF + C=C[CH]c1ccc(C)cc1 | 285 |

C=CC(CN)CC(C=C)CC#N

| bond | radicals formed | bond dissociation enthalpy (kJ/mol) |
| --- | --- | --- |
| C-C | [CH2]C(C=C)CC(C=C)CN + [C]#N | 508 |
| C-H | [CH]=CC(CC#N)CC(C=C)CN + [H] | 465 |
| C-H | [CH]=CC(CN)CC(C=C)CC#N + [H] | 463 |
| C-H | C=[C]C(CN)CC(C=C)CC#N + [H] | 455 |
| C-H | C=[C]C(CC#N)CC(C=C)CN + [H] | 451 |
| C-C | C=CC(CN)C[CH]CC#N + [CH]=C | 421 |
| C-C | [CH]=C + C=CC(CC#N)C[CH]CN | 418 |
| C-H | C=CC([CH]C(C=C)CC#N)CN + [H] | 415 |
| N-H | C=CC(C[NH])CC(C=C)CC#N + [H] | 414 |
| C-H | C=CC([CH]C#N)CC(C=C)CN + [H] | 391 |
| C-H | C=CC([CH]N)CC(C=C)CC#N + [H] | 386 |
| C-H | C=C[C](CN)CC(C=C)CC#N + [H] | 361 |
| C-N | [CH2]C(C=C)CC(C=C)CC#N + [NH2] | 358 |
| C-H | C=C[C](CC#N)CC(C=C)CN + [H] | 356 |
| C-C | C=C[CH]CN + [CH2]C(C=C)CC#N | 320 |
| C-C | [CH2]C(C=C)CN + C=C[CH]CC#N | 318 |
| C-C | C=C[CH]CC(C=C)CN + [CH2]C#N | 287 |
| C-C | C=C[CH]CC(C=C)CC#N + [CH2]N | 284 |